**Reaction energies, computed (gas phase, 298.15 K, machine-learned potential, ±0.7 kcal/mol)**

reaction: type | heat of reaction (kcal/mol)
C=CCNC(=O)OCNC(C)=O + hydrogen bromide, Br ⇌ CC(=O)NCOC(=O)NCCCBr: addition of hydrogen bromide to the C=C bond | -17.9
C=CCNC(=O)OCO ⇌ C=CCNC(=O)OC=O + hydrogen, [H][H]: loss of hydrogen from the alcohol | 13.7
C=CCNC(=O)OCOC + 1,3-butadiene, C=CC=C ⇌ COCOC(=O)NCC1CC=CCC1: Diels-Alder reaction with 1,3-butadiene | -40.2